Computed conformers (gas phase, atoms numbered as in the SMILES, hydrogens last, machine-learned potential, ±0.1 kcal/mol)

O=C(CB(O)O)O/N=C\[N+](=O)[O-]

{"conformer": "1", "shape": "O1-C2-C3-B4 -32°; C2-C3-B4-O5 20°; C3-B4-O5-H15 -2°; C3-B4-O6-H16 -178°; O1-C2-O7-N8 0°; hydrogen bond O5-H···O1 1.98 Å", "relative_energy_kcal_per_mol": 0.00}
{"conformer": "2", "shape": "O1-C2-C3-B4 113°; C2-C3-B4-O5 41°; C3-B4-O5-H15 1°; C3-B4-O6-H16 -177°; O1-C2-O7-N8 0°; hydrogen bond O5-H···O11 2.12 Å", "relative_energy_kcal_per_mol": 0.30}
{"conformer": "3", "shape": "O1-C2-C3-B4 -39°; C2-C3-B4-O5 24°; C3-B4-O5-H15 -2°; C3-B4-O6-H16 3°; O1-C2-O7-N8 2°; hydrogen bond O5-H···O1 2.01 Å", "relative_energy_kcal_per_mol": 3.02}

O=C(CB(O)O)O/N=C\[SiH3]

{"conformer": "1", "shape": "O1-C2-C3-B4 30°; C2-C3-B4-O5 163°; C3-B4-O5-H13 178°; C3-B4-O6-H14 2°; O1-C2-O7-N8 1°; hydrogen bond O6-H···O1 1.93 Å", "relative_energy_kcal_per_mol": 0.00}
{"conformer": "2", "shape": "O1-C2-C3-B4 37°; C2-C3-B4-O5 -23°; C3-B4-O5-H13 2°; C3-B4-O6-H14 -3°; O1-C2-O7-N8 0°; hydrogen bond O5-H···O1 1.96 Å", "relative_energy_kcal_per_mol": 3.10}
{"conformer": "3", "shape": "O1-C2-C3-B4 -121°; C2-C3-B4-O5 33°; C3-B4-O5-H13 178°; C3-B4-O6-H14 6°; O1-C2-O7-N8 176°", "relative_energy_kcal_per_mol": 3.38}
{"conformer": "4", "shape": "O1-C2-C3-B4 114°; C2-C3-B4-O5 -146°; C3-B4-O5-H13 4°; C3-B4-O6-H14 -2°; O1-C2-O7-N8 -2°", "relative_energy_kcal_per_mol": 5.14}
{"conformer": "5", "shape": "O1-C2-C3-B4 -95°; C2-C3-B4-O5 -8°; C3-B4-O5-H13 179°; C3-B4-O6-H14 180°; O1-C2-O7-N8 1°", "relative_energy_kcal_per_mol": 6.91}